# Bond lengths and angles (computed, gas phase, atoms numbered as in the SMILES, hydrogens last)

## S[C@H]1CN1

{"bond": "S1-C2", "length_angstrom": 1.778}
{"bond": "C2-C3", "length_angstrom": 1.477}
{"bond": "C3-N4", "length_angstrom": 1.471}
{"bond": "N4-C2", "length_angstrom": 1.462}

{"angle": "S1-C2-C3", "value_degrees": 116.1}
{"angle": "S1-C2-N4", "value_degrees": 120.5}
{"angle": "C3-C2-N4", "value_degrees": 60.0}
{"angle": "C2-C3-N4", "value_degrees": 59.5}
{"angle": "C3-N4-C2", "value_degrees": 60.5}

## [SiH3][C@H]1CN1

{"bond": "Si1-C2", "length_angstrom": 1.854}
{"bond": "C2-C3", "length_angstrom": 1.488}
{"bond": "C3-N4", "length_angstrom": 1.462}
{"bond": "N4-C2", "length_angstrom": 1.487}

{"angle": "Si1-C2-C3", "value_degrees": 119.2}
{"angle": "Si1-C2-N4", "value_degrees": 119.7}
{"angle": "C3-C2-N4", "value_degrees": 58.9}
{"angle": "C2-C3-N4", "value_degrees": 60.5}
{"angle": "C3-N4-C2", "value_degrees": 60.6}

## c1ccc(C[C@H]2CN2)cc1

{"bond": "C1:C2", "length_angstrom": 1.392}
{"bond": "C2:C3", "length_angstrom": 1.390}
{"bond": "C3:C4", "length_angstrom": 1.397}
{"bond": "C4-C5", "length_angstrom": 1.505}
{"bond": "C5-C6", "length_angstrom": 1.507}
{"bond": "C6-C7", "length_angstrom": 1.476}
{"bond": "C7-N8", "length_angstrom": 1.475}
{"bond": "C4:C9", "length_angstrom": 1.393}
{"bond": "C9:C10", "length_angstrom": 1.392}
{"bond": "C10:C1", "length_angstrom": 1.389}
{"bond": "N8-C6", "length_angstrom": 1.469}

{"angle": "C2-C1-C10", "value_degrees": 119.6}
{"angle": "C1-C2-C3", "value_degrees": 120.3}
{"angle": "C2-C3-C4", "value_degrees": 120.5}
{"angle": "C3-C4-C5", "value_degrees": 120.3}
{"angle": "C3-C4-C9", "value_degrees": 118.7}
{"angle": "C5-C4-C9", "value_degrees": 120.9}
{"angle": "C4-C5-C6", "value_degrees": 111.8}
{"angle": "C5-C6-C7", "value_degrees": 121.3}
{"angle": "C5-C6-N8", "value_degrees": 115.4}
{"angle": "C7-C6-N8", "value_degrees": 60.1}
{"angle": "C6-C7-N8", "value_degrees": 59.7}
{"angle": "C7-N8-C6", "value_degrees": 60.2}
{"angle": "C4-C9-C10", "value_degrees": 120.9}
{"angle": "C9-C10-C1", "value_degrees": 120.0}